Geometry (computed, gas phase, Å, at the energy minimum)

49
C15H25N5O2S2
N -0.309 0.292 -0.372
H 3.753 -0.891 -0.305
H 1.208 -2.382 -1.124
H -0.608 -3.904 -0.898
H 1.697 -0.494 3.401
O -6.165 3.777 -2.010
C 0.934 -2.633 -0.100
H 3.627 2.149 -0.211
H 1.794 1.036 -1.646
O -0.438 -0.826 -2.376
H -5.267 4.979 -0.728
N -5.426 3.983 -0.811
H 4.777 1.115 0.652
N 2.842 1.009 1.406
C -2.722 1.620 -1.239
H -0.759 -1.340 1.791
H 1.813 -0.691 -1.880
C 2.016 0.085 -1.151
C 3.756 1.171 0.277
C 1.165 -1.386 0.788
C 0.297 -1.443 2.049
H -4.768 1.482 -1.969
H -7.000 3.430 -1.688
H 3.031 1.699 2.122
C -0.510 -3.131 -0.137
H 0.021 -0.479 3.968
S 0.393 1.273 2.453
C 1.059 -0.025 0.049
C -4.011 2.039 -1.444
S -1.876 2.843 -0.359
C 3.482 0.075 -0.734
N -3.165 3.871 -0.268
H 0.415 -2.432 2.500
H -1.221 -2.344 -0.378
H 2.202 -1.426 1.130
C 0.658 -0.398 3.089
H 2.898 -3.489 0.279
H 1.686 -4.663 -0.240
C -0.902 -0.084 -1.531
H -2.622 0.055 -2.539
C 1.847 -3.768 0.361
H -0.801 -3.572 0.818
H 4.105 0.222 -1.617
H -0.897 0.657 0.365
C 1.455 1.140 0.998
C -4.194 3.320 -0.868
N -2.186 0.438 -1.716
H 1.265 2.071 0.441
H 1.650 -4.031 1.403

Structure: CC(C)[C@@H]1CCS[C@H]2NCCC[C@]21NC(=O)Nc1cc(NO)ns1